# Computed effects of one substituent (gas phase, 298.15 K, ±2 kJ/mol)

## Bond dissociation enthalpy

substituent: molecule; product; bond dissociation enthalpy (kJ/mol)
- trifluoromethoxy: O=CC(CCO)COC(F)(F)F; O=[C]C(CCO)COC(F)(F)F + [H]; 373.0
- cyclopropyl: O=CC(CCO)CC1CC1; O=[C]C(CCO)CC1CC1 + [H]; 373.1
- 4-fluorophenyl: O=CC(CCO)Cc1ccc(F)cc1; O=[C]C(CCO)Cc1ccc(F)cc1 + [H]; 373.2
- cyclobutyl: O=CC(CCO)CC1CCC1; O=[C]C(CCO)CC1CCC1 + [H]; 373.4
- hydroxy: O=CC(CO)CCO; O=[C]C(CO)CCO + [H]; 382.0

- 4-nitrophenyl: NC(Cc1ccc([N+](=O)[O-])cc1)c1cccs1; N[CH]c1cccs1 + [CH2]c1ccc([N+](=O)[O-])cc1; 245.8
- 4-fluorophenyl: NC(Cc1ccc(F)cc1)c1cccs1; N[CH]c1cccs1 + [CH2]c1ccc(F)cc1; 247.7
- cyano: N#CCC(N)c1cccs1; [CH2]C#N + N[CH]c1cccs1; 267.9
- allyl: C=CCCC(N)c1cccs1; [CH2]CC=C + N[CH]c1cccs1; 293.6
- methoxymethyl: COCCC(N)c1cccs1; [CH2]COC + N[CH]c1cccs1; 296.9

## Hydrogenation of the C=O bond with [H][H]

substituent: molecule; product; reaction enthalpy (kJ/mol)
- oxiranyl: O=C(O)CCC(=O)CC1CO1; O=C(O)CCC(O)CC1CO1; -58.4
- hydroxymethyl: O=C(O)CCC(=O)CCO; O=C(O)CCC(O)CCO; -56.8
- H: CC(=O)CCC(=O)O; CC(O)CCC(=O)O; -55.7
- phenyl: O=C(O)CCC(=O)Cc1ccccc1; O=C(O)CCC(O)Cc1ccccc1; -54.3
- carboxymethyl: O=C(O)CCC(=O)CCC(=O)O; O=C(O)CCC(O)CCC(=O)O; -44.7